**Vibrations of O=C(CCO)C1CC1, C6H10O2, calculated (gas phase, harmonic)**

Harmonic vibrations (cm^-1): 46, 72, 151, 198, 259, 296, 327, 455, 537, 574, 660, 770, 815, 840, 864, 898, 924, 969, 1053, 1067, 1095, 1100, 1109, 1119, 1129, 1213, 1220, 1226, 1255, 1374, 1401, 1432, 1438, 1449, 1462, 1501, 1512, 1743, 3028, 3030, 3075, 3108, 3154, 3156, 3193, 3248, 3260, 3799
Zero-point energy: 404 kJ/mol
Entropy at 298.15 K (vibrations below 60 cm^-1 counted as 60): 377.9 J/(mol K)
Rotational constants (GHz): 5.498, 1.086, 1.018